**Computed geometry (gas phase, Å, at the energy minimum)**

24
C8H10ClFN4
H -1.1102 -1.2078 0.8242
H 0.7116 -1.2544 -3.5877
F -1.0125 3.6346 3.9636
Cl 1.6834 -1.7288 0.5787
C 0.8448 -1.4957 -2.5356
N -1.0197 -0.2806 0.4400
C -1.6074 0.5542 2.6355
C 1.8748 -0.5554 -1.8786
C 1.3421 -0.3130 -0.4795
H -1.3169 -1.0632 -2.3535
H 1.7597 0.5497 0.0276
C -0.4620 -1.3171 -1.7315
H -0.3219 0.7719 -1.1794
C -0.1668 -0.2066 -0.7218
N -1.6200 1.5247 3.5140
N -0.3675 1.8566 1.0758
N -0.3951 2.8593 1.9718
H -0.7068 -2.2353 -1.1963
H -2.0931 -0.3776 2.9002
H 1.8935 0.4089 -2.3909
H 1.1838 -2.5275 -2.4799
C -0.9759 0.7194 1.3791
H 2.8868 -0.9515 -1.8771
C -1.0046 2.6351 3.1014
SMILES: Fc1ncc(N[C@@H]2CCC[C@@H]2Cl)nn1